Calculated positions (Å), relaxed molecules. Atoms in no particular order

Positions:
C1 0.049 -1.428 1.595
H2 2.506 1.693 -0.956
O3 -0.095 -0.101 1.055
H4 1.269 0.362 -2.741
C5 1.172 1.431 -2.609
H6 -3.287 -1.851 2.441
H7 -1.130 -0.916 3.293
O8 1.735 -0.471 -0.213
H9 0.076 -2.141 0.771
H10 0.590 1.808 -4.599
C11 0.799 2.214 -3.621
C12 -2.457 -1.662 1.762
H13 1.376 3.044 -1.224
H14 -0.974 -2.637 2.989
C15 1.495 1.964 -1.254
H16 0.997 -1.485 2.128
O17 0.577 1.470 -0.257
C18 -1.130 -1.671 2.505
C19 0.828 0.229 0.158
H20 -2.473 -2.432 0.990
H21 0.701 3.284 -3.493
H22 -2.624 -0.701 1.282

Bonds of each atom but hydrogen, with their lengths:
C1: O3 1.440, H9 1.090, H16 1.089, C18 1.509
O3: C1 1.440, C19 1.329
C5: H4 1.081, C11 1.333, C15 1.491
O8: C19 1.204
C11: C5 1.333, H10 1.079, H21 1.082
C12: H6 1.089, C18 1.521, H20 1.090, H22 1.087
C15: H2 1.088, C5 1.491, H13 1.087, O17 1.442
O17: C15 1.442, C19 1.332
C18: C1 1.509, H7 1.091, C12 1.521, H14 1.092
C19: O3 1.329, O8 1.204, O17 1.332

Double bonds: C5=C11, O8=C19

SMILES: C=CCOC(=O)OCCC

Atoms in the order of the SMILES: C11, C5, C15, O17, C19, O8, O3, C1, C18, C12

---

Positions:
H1 5.748 -0.758 1.972
H2 2.000 -0.743 1.779
H3 -0.679 -0.208 -2.745
C4 2.094 -0.234 0.814
C5 -1.892 0.058 -1.012
C6 -2.077 1.429 -1.187
C7 -3.844 1.438 0.451
C8 -2.698 -0.611 -0.090
C9 0.513 -0.721 -1.065
H10 -2.561 -1.675 0.059
H11 4.104 -0.029 2.406
H12 1.310 -1.235 -1.590
H13 -4.600 1.969 1.011
H14 -1.456 1.960 -1.897
C15 -3.047 2.116 -0.465
H16 4.924 -1.575 -0.142
H17 -1.144 -1.698 -1.964
C18 4.279 -1.034 0.536
H19 2.453 0.781 1.016
C20 -0.819 -0.673 -1.766
C21 0.772 -0.185 0.125
C22 -3.667 0.071 0.636
H23 -3.181 3.177 -0.619
H24 -0.007 0.335 0.671
H25 -4.284 -0.463 1.345
C26 4.720 -0.574 1.709
O27 3.038 -0.918 0.012

Bonds of each atom but hydrogen, with their lengths:
C4: H2 1.095, H19 1.095, C21 1.492, O27 1.415
C5: C6 1.394, C8 1.395, C20 1.501
C6: C5 1.394, H14 1.082, C15 1.391
C7: H13 1.080, C15 1.391, C22 1.391
C8: C5 1.395, H10 1.083, C22 1.390
C9: H12 1.084, C20 1.506, C21 1.331
C15: C6 1.391, C7 1.391, H23 1.080
C18: H16 1.081, C26 1.335, O27 1.352
C20: H3 1.093, C5 1.501, C9 1.506, H17 1.093
C21: C4 1.492, C9 1.331, H24 1.084
C22: C7 1.391, C8 1.390, H25 1.081
C26: H1 1.077, H11 1.078, C18 1.335
O27: C4 1.415, C18 1.352

Double bonds: C9=C21, C18=C26
Aromatic bonds: C5:C6, C5:C8, C6:C15, C7:C15, C7:C22, C8:C22

SMILES: C=COC/C=C/Cc1ccccc1

Atoms in the order of the SMILES: C26, C18, O27, C4, C21, C9, C20, C5, C6, C15, C7, C22, C8

---

Positions:
H1 -0.971 1.415 1.418
N2 -3.050 0.015 0.660
C3 2.676 -0.139 -1.675
H4 -1.774 -0.152 -1.047
H5 0.387 1.169 -1.316
H6 -0.923 -1.104 1.700
H7 0.941 2.178 0.010
N8 2.674 -0.271 -2.824
H9 3.165 0.952 0.024
H10 0.438 -1.416 -1.027
C11 1.211 0.061 0.326
C12 -1.727 -0.028 0.045
C13 2.642 0.027 -0.220
H14 3.201 -0.796 0.225
H15 1.298 0.183 1.411
H16 -1.466 -2.137 0.386
H17 -3.592 0.780 0.277
C18 -0.993 1.273 0.334
C19 0.472 -1.247 0.054
H20 -1.549 2.114 -0.089
H21 1.023 -2.084 0.489
C22 -0.946 -1.204 0.611
H23 -3.562 -0.834 0.456
C24 0.423 1.245 -0.226

Bonds of each atom but hydrogen, with their lengths:
N2: C12 1.460, H17 1.013, H23 1.012
C3: N8 1.157, C13 1.465
N8: C3 1.157
C11: C13 1.532, H15 1.095, C19 1.527, C24 1.526
C12: N2 1.460, H4 1.100, C18 1.521, C22 1.521
C13: C3 1.465, H9 1.090, C11 1.532, H14 1.090
C18: H1 1.093, C12 1.521, H20 1.093, C24 1.523
C19: H10 1.095, C11 1.527, H21 1.092, C22 1.524
C22: H6 1.094, C12 1.521, H16 1.092, C19 1.524
C24: H5 1.093, H7 1.093, C11 1.526, C18 1.523

Triple bond: C3#N8

SMILES: N#CC[C@H]1CC[C@H](N)CC1

Atoms in the order of the SMILES: N8, C3, C13, C11, C24, C18, C12, N2, C22, C19

---

Positions:
H1 -0.019 -2.940 -0.576
C2 -1.586 1.597 -1.297
H3 1.752 1.984 2.518
O4 0.740 1.414 -2.437
S5 -0.539 0.779 -2.450
H6 1.722 -2.751 -0.343
H7 -2.516 1.042 -1.228
Cl8 -0.238 1.448 4.467
H9 2.140 0.994 0.274
C10 -0.565 -0.812 1.200
C11 -0.800 -0.252 2.448
C12 0.500 -0.377 0.412
C13 0.739 -0.959 -0.954
O14 -0.394 -0.673 -1.834
H15 1.048 -2.814 -1.981
H16 -1.762 2.592 -1.699
H17 -1.625 -0.583 3.062
H18 -1.086 1.654 -0.335
C19 0.878 -2.464 -0.966
H20 1.614 -0.491 -1.397
C21 1.328 0.634 0.891
C22 0.047 0.750 2.910
H23 -1.230 -1.583 0.833
C24 1.111 1.201 2.143
O25 -1.258 0.608 -3.660

Bonds of each atom but hydrogen, with their lengths:
C2: S5 1.759, H7 1.085, H16 1.087, H18 1.086
O4: S5 1.428
S5: C2 1.759, O4 1.428, O14 1.584, O25 1.418
Cl8: C22 1.730
C10: C11 1.388, C12 1.394, H23 1.082
C11: C10 1.388, H17 1.080, C22 1.391
C12: C10 1.394, C13 1.504, C21 1.392
C13: C12 1.504, O14 1.463, C19 1.511, H20 1.087
O14: S5 1.584, C13 1.463
C19: H1 1.088, H6 1.088, C13 1.511, H15 1.087
C21: H9 1.081, C12 1.392, C24 1.391
C22: Cl8 1.730, C11 1.391, C24 1.387
C24: H3 1.079, C21 1.391, C22 1.387
O25: S5 1.418

Double bonds: O4=S5, S5=O25
Aromatic bonds: C10:C11, C10:C12, C11:C22, C12:C21, C21:C24, C22:C24

SMILES: C[C@@H](OS(C)(=O)=O)c1ccc(Cl)cc1

Atoms in the order of the SMILES: C19, C13, O14, S5, C2, O25, O4, C12, C21, C24, C22, Cl8, C11, C10

---

Positions:
H1 -0.392 -0.506 2.573
H2 -0.978 -1.330 0.426
O3 -1.672 -1.110 1.057
H4 -0.362 1.894 1.805
H5 0.259 -2.160 -2.329
C6 0.733 -1.248 -2.724
C7 -1.149 -0.096 1.892
O8 1.068 -1.135 -3.879
N9 0.573 -0.357 -0.531
C10 0.762 0.726 0.425
H11 1.189 1.611 -0.057
C12 -0.553 1.068 1.117
H13 1.472 0.367 1.172
H14 -1.981 0.255 2.500
C15 0.932 -0.161 -1.732
H16 -1.278 1.415 0.379
H17 1.383 0.767 -2.092

Bonds of each atom but hydrogen, with their lengths:
O3: H2 0.963, C7 1.414
C6: H5 1.101, O8 1.208, C15 1.485
C7: H1 1.098, O3 1.414, C12 1.520, H14 1.089
O8: C6 1.208
N9: C10 1.457, C15 1.269
C10: N9 1.457, H11 1.094, C12 1.525, H13 1.091
C12: H4 1.092, C7 1.520, C10 1.525, H16 1.091
C15: C6 1.485, N9 1.269, H17 1.093

Double bonds: C6=O8, N9=C15

SMILES: O=C/C=N/CCCO

Atoms in the order of the SMILES: O8, C6, C15, N9, C10, C12, C7, O3

---

Positions:
O1 -1.014 -1.876 0.118
C2 -0.335 0.342 0.692
H3 -0.271 -3.430 1.741
C4 -2.324 2.847 -1.218
C5 2.549 -4.429 -1.098
H6 0.221 3.020 1.012
C7 -2.522 4.203 -1.443
C8 -1.343 2.392 -0.334
C9 -1.190 0.952 -0.138
C10 -0.550 3.340 0.326
C11 -0.735 4.696 0.112
O12 2.913 -3.539 0.916
Cl13 -1.955 6.809 -1.041
C14 1.289 -4.085 -0.517
C15 -0.316 -1.131 0.763
H16 -1.842 0.314 -0.725
H17 -2.942 2.126 -1.736
H18 1.177 -3.145 2.743
O19 0.594 -1.550 1.663
H20 4.562 -4.141 -0.174
H21 -3.283 4.549 -2.126
C22 -1.723 5.118 -0.774
C23 1.565 -3.552 0.701
C24 0.718 -2.984 1.772
H25 -0.123 5.426 0.619
H26 2.730 -4.879 -2.058
H27 0.359 0.870 1.329
H28 0.307 -4.193 -0.941
C29 3.489 -4.075 -0.189

Bonds of each atom but hydrogen, with their lengths:
O1: C15 1.208
C2: C9 1.339, C15 1.475, H27 1.080
C4: C7 1.389, C8 1.397, H17 1.082
C5: C14 1.430, H26 1.076, C29 1.355
C7: C4 1.389, H21 1.080, C22 1.387
C8: C4 1.397, C9 1.461, C10 1.401
C9: C2 1.339, C8 1.461, H16 1.085
C10: H6 1.080, C8 1.401, C11 1.385
C11: C10 1.385, C22 1.393, H25 1.079
O12: C23 1.365, C29 1.357
Cl13: C22 1.728
C14: C5 1.430, C23 1.358, H28 1.075
C15: O1 1.208, C2 1.475, O19 1.347
O19: C15 1.347, C24 1.443
C22: C7 1.387, C11 1.393, Cl13 1.728
C23: O12 1.365, C14 1.358, C24 1.479
C24: H3 1.085, H18 1.086, O19 1.443, C23 1.479
C29: C5 1.355, O12 1.357, H20 1.075

Double bonds: O1=C15, C2=C9
Aromatic bonds: C4:C7, C4:C8, C5:C14, C5:C29, C7:C22, C8:C10, C10:C11, C11:C22, O12:C23, O12:C29, C14:C23

SMILES: O=C(/C=C/c1ccc(Cl)cc1)OCc1ccco1

Atoms in the order of the SMILES: O1, C15, C2, C9, C8, C4, C7, C22, Cl13, C11, C10, O19, C24, C23, C14, C5, C29, O12

---

Positions:
O1 -0.944 0.563 0.864
C2 1.486 -0.627 2.170
H3 -2.452 1.547 -0.908
O4 0.475 0.899 -2.830
C5 -0.420 -1.177 -0.631
C6 -1.017 0.090 -0.267
H7 -2.252 0.179 -2.046
C8 -1.746 0.847 -1.350
H9 -0.724 3.473 -0.689
H10 1.698 -0.451 3.222
H11 0.542 2.256 -0.346
H12 0.741 -3.552 1.037
S13 -0.607 1.813 -2.401
C14 0.072 2.863 -1.114
H15 0.808 3.493 -1.607
O16 0.577 -3.185 0.122
S17 0.013 -1.664 2.130
H18 1.286 0.304 1.652
C19 0.058 -1.996 0.328
H20 -0.373 -1.477 -1.667
H21 2.296 -1.189 1.711
O22 0.482 -3.005 2.618

Bonds of each atom but hydrogen, with their lengths:
O1: C6 1.228
C2: H10 1.087, S17 1.802, H18 1.084, H21 1.087
O4: S13 1.480
C5: C6 1.447, C19 1.349, H20 1.080
C6: O1 1.228, C5 1.447, C8 1.509
C8: H3 1.088, C6 1.509, H7 1.089, S13 1.826
S13: O4 1.480, C8 1.826, C14 1.794
C14: H9 1.089, H11 1.086, S13 1.794, H15 1.087
O16: H12 0.999, C19 1.314
S17: C2 1.802, C19 1.833, O22 1.502
C19: C5 1.349, O16 1.314, S17 1.833
O22: S17 1.502

Double bonds: O1=C6, O4=S13, C5=C19, S17=O22

SMILES: C[S@](=O)/C(O)=C\C(=O)C[S@@](C)=O

Atoms in the order of the SMILES: C2, S17, O22, C19, O16, C5, C6, O1, C8, S13, C14, O4

---

Positions:
H1 3.562 -3.281 -1.955
H2 2.089 -1.540 -2.001
C3 1.131 -0.880 1.674
H4 0.856 -0.700 2.705
H5 -4.938 2.638 -0.866
O6 2.377 -3.644 -0.289
H7 -3.955 -0.667 1.357
C8 -2.273 0.573 0.865
C9 -3.622 0.232 0.853
C10 1.367 -0.114 -0.578
H11 1.320 3.956 -1.374
H12 -1.565 -0.071 1.365
C13 1.942 -2.384 -0.021
H14 1.894 -3.800 -2.302
O15 1.248 3.298 -0.679
H16 1.373 2.197 1.280
C17 -2.845 2.485 -0.436
H18 1.676 -2.934 2.025
C19 -0.437 2.127 0.185
C20 0.528 1.520 1.165
H21 3.066 -4.958 -1.638
H22 0.035 1.439 2.133
N23 -0.115 2.988 -0.710
H24 1.282 0.668 -1.323
C25 -1.861 1.727 0.204
C26 1.014 0.152 0.738
C27 1.588 -2.134 1.305
C28 -4.162 2.059 -0.381
N29 -4.567 0.950 0.248
C30 2.743 -3.923 -1.627
H31 -2.580 3.392 -0.956
C32 1.829 -1.370 -0.967

Bonds of each atom but hydrogen, with their lengths:
C3: H4 1.082, C26 1.398, C27 1.385
O6: C13 1.360, C30 1.415
C8: C9 1.391, H12 1.080, C25 1.392
C9: H7 1.083, C8 1.391, N29 1.332
C10: H24 1.083, C26 1.388, C32 1.394
C13: O6 1.360, C27 1.395, C32 1.391
O15: H11 0.960, N23 1.398
C17: C25 1.397, C28 1.385, H31 1.079
C19: C20 1.503, N23 1.283, C25 1.479
C20: H16 1.089, C19 1.503, H22 1.089, C26 1.513
N23: O15 1.398, C19 1.283
C25: C8 1.392, C17 1.397, C19 1.479
C26: C3 1.398, C10 1.388, C20 1.513
C27: C3 1.385, C13 1.395, H18 1.080
C28: H5 1.083, C17 1.385, N29 1.338
N29: C9 1.332, C28 1.338
C30: H1 1.091, O6 1.415, H14 1.092, H21 1.084
C32: H2 1.080, C10 1.394, C13 1.391

Double bond: C19=N23
Aromatic bonds: C3:C26, C3:C27, C8:C9, C8:C25, C9:N29, C10:C26, C10:C32, C13:C27, C13:C32, C17:C25, C17:C28, C28:N29

SMILES: COc1ccc(C/C(=N\O)c2ccncc2)cc1

Atoms in the order of the SMILES: C30, O6, C13, C32, C10, C26, C20, C19, N23, O15, C25, C8, C9, N29, C28, C17, C3, C27